# Geometry and vibrations, computed (isolated molecules, Å, at the energy minimum)

## CC(C)(C)[C@@H](O)[C@H](O)Cc1ccco1, C11H18O3

Frequencies (harmonic, cm-1): 25, 45, 57, 83, 118, 183, 214, 231, 251, 274, 291, 300, 312, 327, 340, 353, 392, 429, 438, 475, 522, 540, 609, 656, 693, 743, 762, 803, 821, 865, 880, 899, 900, 944, 953, 955, 963, 980, 1028, 1041, 1044, 1061, 1086, 1106, 1134, 1174, 1195, 1226, 1240, 1242, 1266, 1286, 1292, 1316, 1339, 1369, 1388, 1398, 1404, 1417, 1429, 1433, 1457, 1470, 1485, 1492, 1498, 1510, 1517, 1529, 1556, 1648, 3022, 3024, 3028, 3036, 3043, 3056, 3094, 3098, 3105, 3108, 3112, 3131, 3133, 3258, 3269, 3294, 3773, 3799
Zero-point energy: 174.5 kcal/mol
Entropy at 298.15 K (vibrations below 60 cm^-1 counted as 60): 502.8 J/(mol K)
Rotational constants (GHz): 1.693, 0.319, 0.313

32
CC(C)(C)[C@@H](O)[C@H](O)Cc1ccco1
H 1.4431 -0.0687 -1.7796
H 0.2553 -0.9833 0.1847
C -0.9377 0.6183 -0.6545
C 3.6905 -1.0921 -0.5431
C 4.6986 -1.1201 0.4767
H 3.6263 -1.7159 -1.4169
H -3.2116 0.2770 -2.1180
H -1.8607 0.0116 1.9670
H -2.6280 1.4942 1.3952
O 0.3918 0.7475 1.3088
C -3.3710 0.5930 -1.0851
C 1.5618 0.4016 -0.8036
C -2.2625 -1.4894 -0.3105
H 1.6210 1.4805 -0.9567
H -3.3754 1.6806 -1.0580
H -0.6290 2.2595 0.2805
H 5.5561 -1.7659 0.5344
H 4.8046 0.1969 2.2767
H -3.5792 0.0191 1.5453
H -4.3499 0.2309 -0.7688
H 1.3055 0.7324 1.6086
C -2.5978 0.4114 1.2741
C 0.3227 0.0983 0.0428
H -1.6117 -1.9612 0.4252
H -1.9321 -1.7919 -1.3069
C 4.3629 -0.1581 1.3646
H -0.8521 0.3516 -1.7128
C -2.2813 0.0322 -0.1705
O 3.2180 0.4735 0.9713
O -0.9289 2.0343 -0.6072
H -3.2672 -1.8861 -0.1607
C 2.8179 -0.1117 -0.2032

## CC(C)(C)C[C@@H](O)[C@H](O)CN, C8H19NO2

Frequencies (harmonic, cm-1): 30, 77, 101, 114, 136, 201, 234, 245, 269, 281, 293, 305, 325, 355, 380, 406, 419, 442, 481, 484, 562, 573, 612, 766, 841, 868, 925, 944, 949, 954, 964, 991, 1010, 1046, 1064, 1078, 1100, 1132, 1145, 1175, 1219, 1244, 1283, 1293, 1294, 1325, 1347, 1351, 1372, 1377, 1399, 1403, 1414, 1428, 1453, 1461, 1474, 1485, 1493, 1496, 1505, 1511, 1516, 1527, 1659, 2973, 2994, 3013, 3019, 3022, 3029, 3031, 3062, 3090, 3091, 3093, 3095, 3102, 3112, 3151, 3515, 3605, 3719, 3793
Zero-point energy: 171.7 kcal/mol
Entropy at 298.15 K (vibrations below 60 cm^-1 counted as 60): 472.1 J/(mol K)
Rotational constants (GHz): 1.933, 0.548, 0.481

30
CC(C)(C)C[C@@H](O)[C@H](O)CN
O -0.7241 -1.4121 -2.7633
H 1.8444 1.8691 0.3439
H 2.6050 0.2964 0.0553
H -2.2258 1.0490 -1.0737
H -1.0826 1.2267 -2.4125
C 0.1357 -0.5517 -0.7520
H 2.9817 1.2039 1.5185
H 0.7846 0.1355 -1.3097
H -1.4196 -1.2274 -3.4084
H 1.3539 1.3427 3.4142
C -1.1260 -0.7391 -1.5809
C 1.5447 -1.0472 2.1794
H -3.1183 1.0920 -3.4648
C -0.1563 0.0176 0.6234
H 2.3347 -0.8341 2.9020
H -0.6519 0.9814 0.4740
H 0.7522 -2.2139 -1.4894
H -0.8746 -0.6356 1.1290
O 0.7828 -1.8064 -0.6177
N -2.8341 0.2565 -2.9748
H -1.8219 -1.3753 -1.0164
H 0.2313 2.1353 2.3047
C 0.5563 1.1676 2.6911
H 1.9317 -1.7217 1.4213
H 0.7374 -1.5584 2.7066
H -3.6629 -0.1293 -2.5419
C 1.0412 0.2573 1.5624
C 2.1834 0.9469 0.8209
H -0.2837 0.7142 3.2203
C -1.8190 0.5602 -1.9614

## CC(C)(C)C[C@@H](O)[C@@H](O)CO, C8H18O3

Frequencies (harmonic, cm-1): 42, 60, 101, 149, 173, 225, 232, 260, 266, 278, 290, 303, 330, 376, 389, 399, 425, 438, 473, 530, 554, 680, 763, 803, 833, 871, 939, 951, 955, 961, 964, 984, 1037, 1050, 1075, 1104, 1114, 1143, 1185, 1229, 1235, 1258, 1282, 1293, 1330, 1345, 1370, 1385, 1396, 1403, 1407, 1432, 1433, 1444, 1464, 1471, 1486, 1488, 1492, 1512, 1515, 1517, 1522, 3011, 3021, 3025, 3031, 3033, 3040, 3050, 3063, 3096, 3101, 3102, 3105, 3108, 3109, 3119, 3743, 3768, 3801
Zero-point energy: 164.0 kcal/mol
Entropy at 298.15 K (vibrations below 60 cm^-1 counted as 60): 465.5 J/(mol K)
Rotational constants (GHz): 1.939, 0.569, 0.557

29
CC(C)(C)C[C@@H](O)[C@@H](O)CO
H -0.7136 1.1905 0.1604
H -1.5611 -2.2055 -1.0475
H 0.2393 -1.3599 2.2473
H -2.9349 -0.0830 -1.2061
H 0.3259 1.4826 -2.2329
C 0.2651 0.6823 2.8922
H 1.3307 2.0104 1.9881
C -2.1559 0.3307 -1.8491
C 0.8359 -0.4617 2.0666
C 0.2759 0.4032 -2.3747
C -0.5367 0.1218 0.0077
O 1.1524 1.7907 2.9108
H 0.1671 -2.1864 -1.4138
H 1.2516 -1.0890 0.0827
C -0.7936 -1.7371 -1.6661
O 1.7012 0.9150 0.2729
H 2.5856 0.6391 0.5333
H -2.4014 0.0781 -2.8813
H -1.0059 -1.9813 -2.7077
H 2.4706 0.0680 2.9330
H 0.0354 0.2031 -3.4200
H -2.1778 1.4171 -1.7524
O 2.1673 -0.7295 2.4844
H -0.7219 0.9665 2.5213
H -1.2866 -0.4096 0.6025
H 1.2662 -0.0012 -2.1701
C 0.8415 -0.1947 0.5611
H 0.1607 0.3616 3.9272
C -0.7831 -0.2218 -1.4699